## Acidities of CCc1ccc2cccc(CO)c2c1, computed (gas phase, 298.15 K, machine-learned potential, ±2 kJ/mol)

ion formed: atom | deprotonation enthalpy (kJ/mol)
- CCc1ccc2cccc(C[O-])c2c1: O | 1539.0